Reaction thermochemistry, computed (isolated molecules, 298.15 K, ±3 kJ/mol):

reaction                                             type                                heat of reaction (kJ/mol)  Gibbs energy of reaction (kJ/mol)
COC(=O)CNC1CS1 + C → CNC1CS1 + COC(C)=O              exchange of groups with methane     12                         1
COC(=O)CNC1CS1 + C → CCNC1CS1 + COC=O                exchange of groups with methane     34                         25
COC(=O)CNC1CS1 + ClCl → COC(=O)C(Cl)NC1CS1 + Cl      chlorination of a saturated carbon  -122                       -119
COC(=O)CNC1CS1 + O → CO + O=C(O)CNC1CS1              hydrolysis of the C(=O)-O bond      21                         16
O=C(CO)NCCO + O → NCCO + O=C(O)CO                    hydrolysis of the C(=O)-N bond      28                         23
O=C(CO)NCCO → O=CC(=O)NCCO + [H][H]                  loss of hydrogen from the alcohol   88                         53
O=C(CO)NCCO → O=CCNC(=O)CO + [H][H]                  loss of hydrogen from the alcohol   75                         38
O=C(CO)NCCO → C=CNC(=O)CO + O                        loss of water                       29                         -18
NC(=O)C1CCC(S)C1 + C → CC1CCC(S)C1 + NC=O            exchange of groups with methane     39                         27
NC(=O)C1CCC(S)C1 + O → N + O=C(O)C1CCC(S)C1          hydrolysis of the C(=O)-N bond      6                          7
NC(=O)C1CCC(S)C1 + ClCl → NC(=O)C1CCC(S)C1Cl + Cl    chlorination of a saturated carbon  -131                       -130
NC(=O)C1CCC(S)C1 + ClCl → NC(=O)C1CCC(S)(Cl)C1 + Cl  chlorination of a saturated carbon  -127                       -127